Conformers (calculated, gas phase, atoms numbered as in the SMILES, hydrogens last, ±0.1 kcal/mol)

**CC(=O)N[C@H]1CCC[C@@H](S)C1**

conformer	shape	relative energy (kcal/mol)
1	C1-C2-N4-C5 176°; C2-N4-C5-C6 158°; C8-C9-S10-H24 179°; N4 on C5 equatorial; S10 on C9 equatorial	0.00
2	C1-C2-N4-C5 -175°; C2-N4-C5-C6 80°; C8-C9-S10-H24 -179°; N4 on C5 equatorial; S10 on C9 equatorial	0.15
3	C1-C2-N4-C5 -175°; C2-N4-C5-C6 80°; C8-C9-S10-H24 -57°; N4 on C5 equatorial; S10 on C9 equatorial	0.21
4	C1-C2-N4-C5 176°; C2-N4-C5-C6 155°; C8-C9-S10-H24 -57°; N4 on C5 equatorial; S10 on C9 equatorial	0.24
5	C1-C2-N4-C5 -178°; C2-N4-C5-C6 -64°; C8-C9-S10-H24 65°; N4 on C5 equatorial; S10 on C9 equatorial	1.42

**CC(=O)[C@]12C[C@H]1CCCN2**

conformer	shape	relative energy (kcal/mol)
1	C1-C2-C4-C5 -152°	0.00
2	C1-C2-C4-C5 41°	3.12
3	C1-C2-C4-C5 15°	3.18
4	C1-C2-C4-C5 -47°	9.07

**C[Si](C)(C)c1sc(CO)nc1N**

conformer	shape	relative energy (kcal/mol)
1	C1-Si2-C5-S6 -152°; S6-C7-C8-O9 175°; C7-C8-O9-H24 7°; N10-C11-N12-H25 151°; hydrogen bond O9-H···N10 2.07 Å	0.00
2	C1-Si2-C5-S6 -146°; S6-C7-C8-O9 -163°; C7-C8-O9-H24 -20°; N10-C11-N12-H25 21°; hydrogen bond O9-H···N10 2.13 Å	0.04
3	C1-Si2-C5-S6 34°; S6-C7-C8-O9 11°; C7-C8-O9-H24 -170°; N10-C11-N12-H25 -149°	1.62
4	C1-Si2-C5-S6 3°; S6-C7-C8-O9 -89°; C7-C8-O9-H24 56°; N10-C11-N12-H25 -149°	2.09

**OB(O)[C@]12CCCCC[C@]1(O[C@@H]1CCO1)CCC2**

conformer	shape	relative energy (kcal/mol)
1	H19-O1-B2-O3 0°; O1-B2-O3-H20 -179°; O1-B2-C4-C5 147°; C9-C10-O11-C12 -53°; C10-O11-C12-C13 -164°	0.00
2	H19-O1-B2-O3 0°; O1-B2-O3-H20 1°; O1-B2-C4-C5 -36°; C9-C10-O11-C12 -53°; C10-O11-C12-C13 -164°	3.43
3	H19-O1-B2-O3 0°; O1-B2-O3-H20 1°; O1-B2-C4-C5 161°; C9-C10-O11-C12 -55°; C10-O11-C12-C13 -162°	4.79
4	H19-O1-B2-O3 0°; O1-B2-O3-H20 0°; O1-B2-C4-C5 170°; C9-C10-O11-C12 -165°; C10-O11-C12-C13 -175°	6.65

**OB(O)[C@]12CCCCC[C@@]1(O[C@H]1CCO1)CCC2**

conformer	shape	relative energy (kcal/mol)
1	H19-O1-B2-O3 2°; O1-B2-O3-H20 -174°; O1-B2-C4-C5 -42°; C9-C10-O11-C12 53°; C10-O11-C12-C13 164°; hydrogen bond O3-H···O11 1.88 Å	0.00
2	H19-O1-B2-O3 -3°; O1-B2-O3-H20 6°; O1-B2-C4-C5 12°; C9-C10-O11-C12 81°; C10-O11-C12-C13 -173°	5.25
3	H19-O1-B2-O3 -6°; O1-B2-O3-H20 5°; O1-B2-C4-C5 43°; C9-C10-O11-C12 93°; C10-O11-C12-C13 -170°	5.99
4	H19-O1-B2-O3 -4°; O1-B2-O3-H20 4°; O1-B2-C4-C5 11°; C9-C10-O11-C12 66°; C10-O11-C12-C13 123°	6.74

**NCCC(=O)C(=O)CC(N)=O**

conformer	shape	relative energy (kcal/mol)
1	H12-N1-C2-C3 60°; N1-C2-C3-C4 45°; C2-C3-C4-O5 -119°; C3-C4-C6-O7 15°; C4-C6-C8-C9 87°; hydrogen bond N10-H···N1 2.10 Å	0.00
2	H12-N1-C2-C3 -170°; N1-C2-C3-C4 52°; C2-C3-C4-O5 94°; C3-C4-C6-O7 -39°; C4-C6-C8-C9 -158°; hydrogen bond N10-H···O7 2.01 Å	0.42
3	H12-N1-C2-C3 164°; N1-C2-C3-C4 63°; C2-C3-C4-O5 -116°; C3-C4-C6-O7 23°; C4-C6-C8-C9 55°; hydrogen bond N1-H···O11 2.19 Å	0.44
4	H12-N1-C2-C3 -55°; N1-C2-C3-C4 -64°; C2-C3-C4-O5 -11°; C3-C4-C6-O7 31°; C4-C6-C8-C9 59°	1.06
5	H12-N1-C2-C3 61°; N1-C2-C3-C4 -65°; C2-C3-C4-O5 -5°; C3-C4-C6-O7 -35°; C4-C6-C8-C9 -62°	1.21